# Bond dissociation enthalpies, calculated (isolated molecules, 298.15 K, from a machine-learned potential, ±0.5 kcal/mol)

## C=CC(S)CC(C=C)C(=O)O

bond	radicals formed	bond dissociation enthalpy (kcal/mol)
C-C	[CH]=C (vinyl radical) + C=CC(C[CH]S)C(=O)O	94.2
C-S	C=C[CH]CC(C=C)C(=O)O + [SH] (sulfanyl radical)	60.1
C-C	C=C[CH]S + [CH2]C(C=C)C(=O)O	72.7
C-C	[CH2]C(S)C=C + C=C[CH]C(=O)O	69.9
C-C	C=CC(S)C[CH]C(=O)O + [CH]=C (vinyl radical)	93.1
C-C	C=C[CH]CC(S)C=C + O=[C]O	77.0
C-O	C=CC(S)CC([C]=O)C=C + [OH] (hydroxyl radical)	109.0
C-H	[CH]=CC(S)CC(C=C)C(=O)O + [H] (hydrogen atom)	111.9
C-H	C=[C]C(S)CC(C=C)C(=O)O + [H] (hydrogen atom)	107.3
C-H	C=C[C](S)CC(C=C)C(=O)O + [H] (hydrogen atom)	81.4
S-H	C=CC([S])CC(C=C)C(=O)O + [H] (hydrogen atom)	87.8
C-H	C=CC(S)[CH]C(C=C)C(=O)O + [H] (hydrogen atom)	99.7
C-H	C=C[C](CC(S)C=C)C(=O)O + [H] (hydrogen atom)	80.1
C-H	C=[C]C(CC(S)C=C)C(=O)O + [H] (hydrogen atom)	109.6
C-H	[CH]=CC(CC(S)C=C)C(=O)O + [H] (hydrogen atom)	111.7
O-H	C=CC(S)CC(C=C)C([O])=O + [H] (hydrogen atom)	109.6

## CCC1CCCC(F)N1

bond	radicals formed	bond dissociation enthalpy (kcal/mol)
C-C	[CH3] (methyl radical) + [CH2]C1CCCC(F)N1	89.9
C-C	[CH2]C (ethyl radical) + FC1CCC[CH]N1	84.0
C-F	CCC1CCC[CH]N1 + [F] (fluorine atom)	114.7
C-H	[CH2]CC1CCCC(F)N1 + [H] (hydrogen atom)	100.6
C-H	C[CH]C1CCCC(F)N1 + [H] (hydrogen atom)	98.9
C-H	CC[C]1CCCC(F)N1 + [H] (hydrogen atom)	92.9
C-H	CCC1[CH]CCC(F)N1 + [H] (hydrogen atom)	100.5
C-H	CCC1C[CH]CC(F)N1 + [H] (hydrogen atom)	99.7
C-H	CCC1CC[CH]C(F)N1 + [H] (hydrogen atom)	100.6
C-H	CCC1CCC[C](F)N1 + [H] (hydrogen atom)	97.3
N-H	CCC1CCCC(F)[N]1 + [H] (hydrogen atom)	98.4

## O=C(O)c1ncco1

bond	radicals formed	bond dissociation enthalpy (kcal/mol)
C-O	O=[C]c1ncco1 + [OH] (hydroxyl radical)	110.1
C-C	O=[C]O + [c]1ncco1	108.7
O-H	[O]C(=O)c1ncco1 + [H] (hydrogen atom)	112.0
C-H	O=C(O)c1n[c]co1 + [H] (hydrogen atom)	120.1
C-H	O=C(O)c1nc[c]o1 + [H] (hydrogen atom)	122.1

## COC(CF)OC

bond	radicals formed	bond dissociation enthalpy (kcal/mol)
C-O	[CH3] (methyl radical) + COC([O])CF	83.5
C-O	C[O] (methoxy radical) + CO[CH]CF	86.2
C-C	CO[CH]OC + [CH2]F	88.8
C-F	[CH2]C(OC)OC + [F] (fluorine atom)	111.7
C-H	[CH2]OC(CF)OC + [H] (hydrogen atom)	96.9
C-H	CO[C](CF)OC + [H] (hydrogen atom)	95.2
C-H	COC([CH]F)OC + [H] (hydrogen atom)	100.2

## CCc1cc(CN)cc(CO)c1

bond	radicals formed	bond dissociation enthalpy (kcal/mol)
C-C	[CH3] (methyl radical) + [CH2]c1cc(CN)cc(CO)c1	77.4
C-C	[CH2]C (ethyl radical) + NCc1c[c]cc(CO)c1	102.0
C-C	CCc1c[c]cc(CO)c1 + [CH2]N	95.1
C-N	[CH2]c1cc(CC)cc(CO)c1 + [NH2] (amino radical)	73.0
C-C	CCc1c[c]cc(CN)c1 + [CH2]O	98.9
C-O	[CH2]c1cc(CC)cc(CN)c1 + [OH] (hydroxyl radical)	81.3
C-H	[CH2]Cc1cc(CN)cc(CO)c1 + [H] (hydrogen atom)	101.7
C-H	C[CH]c1cc(CN)cc(CO)c1 + [H] (hydrogen atom)	87.4
C-H	CCc1[c]c(CN)cc(CO)c1 + [H] (hydrogen atom)	112.6
C-H	CCc1cc([CH]N)cc(CO)c1 + [H] (hydrogen atom)	80.1
N-H	CCc1cc(C[NH])cc(CO)c1 + [H] (hydrogen atom)	99.9
C-H	CCc1cc(CN)[c]c(CO)c1 + [H] (hydrogen atom)	112.8
C-H	CCc1cc([CH]O)cc(CN)c1 + [H] (hydrogen atom)	83.4
O-H	CCc1cc(CN)cc(C[O])c1 + [H] (hydrogen atom)	105.1
C-H	CCc1[c]c(CO)cc(CN)c1 + [H] (hydrogen atom)	112.7

## CCCC(CS)N(C)C

bond	radicals formed	bond dissociation enthalpy (kcal/mol)
C-C	[CH3] (methyl radical) + [CH2]CC(CS)N(C)C	88.3
C-C	[CH2]C (ethyl radical) + [CH2]C(CS)N(C)C	87.4
C-C	[CH2]CC + CN(C)[CH]CS	77.5
C-C	CCC[CH]N(C)C + [CH2]S	74.2
C-S	[CH2]C(CCC)N(C)C + [SH] (sulfanyl radical)	74.9
C-N	CCC[CH]CS + C[N]C	75.8
C-N	CCCC(CS)[N]C + [CH3] (methyl radical)	76.2
C-H	[CH2]CCC(CS)N(C)C + [H] (hydrogen atom)	101.6
C-H	C[CH]CC(CS)N(C)C + [H] (hydrogen atom)	97.0
C-H	CC[CH]C(CS)N(C)C + [H] (hydrogen atom)	97.7
C-H	CCC[C](CS)N(C)C + [H] (hydrogen atom)	88.9
C-H	CCCC([CH]S)N(C)C + [H] (hydrogen atom)	92.1
S-H	CCCC(C[S])N(C)C + [H] (hydrogen atom)	86.0
C-H	[CH2]N(C)C(CS)CCC + [H] (hydrogen atom)	90.1

## Nc1ncnc(O)c1C(=NO)S(N)(=O)=O

bond	radicals formed	bond dissociation enthalpy (kcal/mol)
C-N	[NH2] (amino radical) + NS(=O)(=O)C(=NO)c1[c]ncnc1O	113.5
C-O	Nc1ncn[c]c1C(=NO)S(N)(=O)=O + [OH] (hydroxyl radical)	117.4
C-C	Nc1[c]c(O)ncn1 + NS(=O)(=O)[C]=NO	116.3
N-O	[N]=C(c1c(N)ncnc1O)S(N)(=O)=O + [OH] (hydroxyl radical)	62.6
C-S	Nc1ncnc(O)c1[C]=NO + N[S](=O)=O	70.5
N-S	Nc1ncnc(O)c1C(=NO)[S](=O)=O + [NH2] (amino radical)	79.2
N-H	[NH]c1ncnc(O)c1C(=NO)S(N)(=O)=O + [H] (hydrogen atom)	103.0
C-H	Nc1n[c]nc(O)c1C(=NO)S(N)(=O)=O + [H] (hydrogen atom)	108.8
O-H	Nc1ncnc([O])c1C(=NO)S(N)(=O)=O + [H] (hydrogen atom)	99.8
O-H	Nc1ncnc(O)c1C(=N[O])S(N)(=O)=O + [H] (hydrogen atom)	84.6
N-H	[NH]S(=O)(=O)C(=NO)c1c(N)ncnc1O + [H] (hydrogen atom)	108.6

## COc1ncc(C)cn1

bond	radicals formed	bond dissociation enthalpy (kcal/mol)
C-O	[CH3] (methyl radical) + Cc1cnc([O])nc1	77.7
C-O	C[O] (methoxy radical) + Cc1cn[c]nc1	107.1
C-C	COc1nc[c]cn1 + [CH3] (methyl radical)	106.2
C-H	[CH2]Oc1ncc(C)cn1 + [H] (hydrogen atom)	98.7
C-H	COc1n[c]c(C)cn1 + [H] (hydrogen atom)	105.8
C-H	[CH2]c1cnc(OC)nc1 + [H] (hydrogen atom)	90.3